Molecules relaxed and distorted: calculated positions (Å); atoms in the order of the SMILES, hydrogens last

C[Si](C)(C)/C=C/C=C\S

9.074 eV higher:
atom  x (Å)   y (Å)   z (Å)
C1    -2.586  0.427   1.274
Si2   -0.802  0.696   0.886
C3    -0.463  2.435   1.045
C4    0.394   -0.316  2.097
C5    -0.235  0.229   -0.964
C6    0.427   -0.686  -1.139
C7    1.111   -1.014  -2.507
C8    1.927   -1.885  -2.728
S9    3.126   -2.970  -1.977
H10   -2.717  0.559   2.272
H11   -2.773  -1.056  1.234
H12   -3.274  0.918   0.459
H13   -1.070  2.982   2.194
H14   -1.093  3.284   0.485
H15   0.476   2.842   0.873
H16   0.230   -1.301  2.017
H17   1.412   0.125   1.882
H18   0.027   0.052   3.363
H19   -0.748  0.581   -1.616
H20   1.228   -1.014  -0.415
H21   0.487   -0.388  -3.301
H22   2.110   -1.911  -3.918
H23   2.686   -2.507  -0.700

Relaxed:
atom  x (Å)   y (Å)   z (Å)
C1    -2.560  0.281   1.182
Si2   -0.767  0.711   0.885
C3    -0.536  2.554   1.094
C4    0.319   -0.209  2.094
C5    -0.298  0.232   -0.851
C6    0.672   -0.650  -1.165
C7    1.024   -1.013  -2.522
C8    1.983   -1.873  -2.911
S9    3.104   -2.813  -1.955
H10   -2.875  0.597   2.178
H11   -2.727  -0.793  1.100
H12   -3.208  0.776   0.457
H13   -0.836  2.873   2.094
H14   -1.140  3.109   0.375
H15   0.506   2.838   0.947
H16   0.199   -1.289  2.003
H17   1.374   0.030   1.949
H18   0.058   0.067   3.117
H19   -0.829  0.683   -1.689
H20   1.225   -1.122  -0.359
H21   0.450   -0.539  -3.309
H22   2.135   -2.052  -3.967
H23   2.726   -2.396  -0.745

C=C/C=C/[C@H](C=O)c1ccc(OC)cc1

Relaxed:
atom  x (Å)   y (Å)   z (Å)
C1    3.597   -1.808  1.892
C2    2.991   -0.680  2.283
C3    1.956   -0.018  1.507
C4    1.354   1.110   1.904
C5    0.296   1.844   1.133
C6    -0.833  2.313   2.036
O7    -0.905  2.097   3.219
C8    -0.295  1.081   -0.028
C9    -0.015  1.434   -1.349
C10   -0.549  0.718   -2.408
C11   -1.385  -0.371  -2.163
O12   -1.861  -1.010  -3.263
C13   -2.720  -2.112  -3.041
C14   -1.678  -0.736  -0.851
C15   -1.130  -0.006  0.201
H16   4.362   -2.273  2.495
H17   3.335   -2.285  0.958
H18   3.267   -0.220  3.224
H19   1.669   -0.482  0.569
H20   1.636   1.556   2.852
H21   0.727   2.771   0.732
H22   -1.621  2.885   1.513
H23   0.634   2.276   -1.551
H24   -0.333  0.986   -3.433
H25   -2.210  -2.906  -2.492
H26   -3.000  -2.475  -4.025
H27   -3.615  -1.812  -2.496
H28   -2.321  -1.575  -0.634
H29   -1.352  -0.304  1.219

0.567 eV higher:
atom  x (Å)   y (Å)   z (Å)
C1    3.645   -1.827  1.883
C2    3.004   -0.665  2.306
C3    1.964   -0.008  1.496
C4    1.397   1.119   1.882
C5    0.341   1.844   1.108
C6    -0.827  2.335   2.024
O7    -0.881  2.128   3.230
C8    -0.318  1.096   -0.028
C9    -0.014  1.446   -1.334
C10   -0.573  0.697   -2.391
C11   -1.366  -0.365  -2.199
O12   -1.856  -1.034  -3.264
C13   -2.717  -2.103  -3.025
C14   -1.670  -0.754  -0.847
C15   -1.114  0.014   0.188
H16   4.335   -2.292  2.486
H17   3.358   -2.293  0.965
H18   3.296   -0.240  3.207
H19   1.669   -0.499  0.577
H20   1.625   1.548   2.846
H21   0.751   2.781   0.720
H22   -1.571  2.886   1.514
H23   0.622   2.312   -1.534
H24   -0.364  0.978   -3.459
H25   -2.224  -2.905  -2.508
H26   -2.987  -2.454  -3.995
H27   -3.621  -1.807  -2.518
H28   -2.281  -1.600  -0.652
H29   -1.350  -0.320  1.216